Conformers (calculated, gas phase, atoms numbered as in the SMILES, hydrogens last, from a machine-learned potential, ±0.1 kcal/mol):

C=C/C=N\Cc1ccc(Cl)cc1:

conformer: shape | ΔE (kcal/mol)
1: C1-C2-C3-N4 -179°; C3-N4-C5-C6 172°; N4-C5-C6-C7 18° | 0.00
2: C1-C2-C3-N4 178°; C3-N4-C5-C6 81°; N4-C5-C6-C7 -145° | 0.27
3: C1-C2-C3-N4 -179°; C3-N4-C5-C6 -87°; N4-C5-C6-C7 129° | 0.28
4: C1-C2-C3-N4 179°; C3-N4-C5-C6 -105°; N4-C5-C6-C7 63° | 0.56
5: C1-C2-C3-N4 180°; C3-N4-C5-C6 180°; N4-C5-C6-C7 90° | 1.01

C=C/C=N/Cc1ccc(F)cc1:

1: C1-C2-C3-N4 -180°; C3-N4-C5-C6 123°; N4-C5-C6-C7 48° | 0.00
2: C1-C2-C3-N4 180°; C3-N4-C5-C6 -124°; N4-C5-C6-C7 -40° | 0.01
3: C1-C2-C3-N4 180°; C3-N4-C5-C6 124°; N4-C5-C6-C7 -147° | 0.03
4: C1-C2-C3-N4 180°; C3-N4-C5-C6 121°; N4-C5-C6-C7 146° | 0.22

C=C/C=N\Cc1ccc([N+](=O)[O-])cc1:

1: C1-C2-C3-N4 179°; C3-N4-C5-C6 -174°; N4-C5-C6-C7 -6°; C8-C9-N10-O11 -1° | 0.00
2: C1-C2-C3-N4 -179°; C3-N4-C5-C6 -84°; N4-C5-C6-C7 -30°; C8-C9-N10-O11 -179° | 0.63
3: C1-C2-C3-N4 -180°; C3-N4-C5-C6 179°; N4-C5-C6-C7 88°; C8-C9-N10-O11 0° | 1.27

C=C/C=N\Cc1ccncc1:

1: C1-C2-C3-N4 179°; C3-N4-C5-C6 -175°; N4-C5-C6-C7 -4° | 0.00
2: C1-C2-C3-N4 -178°; C3-N4-C5-C6 -82°; N4-C5-C6-C7 148° | 0.51
3: C1-C2-C3-N4 -45°; C3-N4-C5-C6 103°; N4-C5-C6-C7 28° | 2.93
4: C1-C2-C3-N4 42°; C3-N4-C5-C6 146°; N4-C5-C6-C7 23° | 3.12

C=CC/C=N\CC:

1: C1-C2-C3-C4 -11°; C2-C3-C4-N5 88°; C4-N5-C6-C7 104° | 0.00
2: C1-C2-C3-C4 -10°; C2-C3-C4-N5 86°; C4-N5-C6-C7 -136° | 0.02
3: C1-C2-C3-C4 115°; C2-C3-C4-N5 99°; C4-N5-C6-C7 97° | 0.38

C=CC/C=N/CC(C)(C)C:

1: C1-C2-C3-C4 115°; C2-C3-C4-N5 115°; C4-N5-C6-C7 123°; N5-C6-C7-C8 60° | 0.00
2: C1-C2-C3-C4 113°; C2-C3-C4-N5 111°; C4-N5-C6-C7 121°; N5-C6-C7-C8 -60° | 0.01
3: C1-C2-C3-C4 -114°; C2-C3-C4-N5 -115°; C4-N5-C6-C7 124°; N5-C6-C7-C8 180° | 0.09
4: C1-C2-C3-C4 15°; C2-C3-C4-N5 -119°; C4-N5-C6-C7 -124°; N5-C6-C7-C8 179° | 0.20
5: C1-C2-C3-C4 -118°; C2-C3-C4-N5 124°; C4-N5-C6-C7 -123°; N5-C6-C7-C8 -60° | 0.62